## Reaction enthalpies from bond strengths (calculated, isolated molecules, 298.15 K, bond dissociation enthalpies in kJ/mol, machine-learned potential, ±2 kJ/mol)

COc1ccc(N)nc1 + methane (C) -> COc1ccc(C)nc1 + ammonia (N); broken C-N in COc1ccc(N)nc1 434.6, C-H in methane (C) 438.0; formed C-C in COc1ccc(C)nc1 418.4, N-H in ammonia (N) 448.6; ΔH 872.6 - 867.0 = 5.6 kJ/mol

C#CCC(=C)C + chloromethane (CCl) -> isobutene (C=C(C)C) + chloromethylacetylene (C#CCCl); broken C-C in C#CCC(=C)C 365.6, C-Cl in chloromethane (CCl) 349.7; formed C-C in isobutene (C=C(C)C) 415.3, C-Cl in chloromethylacetylene (C#CCCl) 291.3; ΔH 715.3 - 706.6 = 8.7 kJ/mol

CC(=O)CC=NC(C)=O + water (O) -> methanol (CO) + CC(=O)N=CCC=O; broken C-C in CC(=O)CC=NC(C)=O 357.4, O-H in water (O) 496.4; formed C-O in methanol (CO) 384.1, C-H in CC(=O)N=CCC=O 375.0; ΔH 853.8 - 759.1 = 94.7 kJ/mol

NCCC(=S)[N+](=O)[O-] + bromine (BrBr) -> NCBr + O=[N+]([O-])C(=S)CBr; broken C-C in NCCC(=S)[N+](=O)[O-] 270.6, Br-Br in bromine (BrBr) 192.5; formed C-Br in NCBr 285.1, C-Br in O=[N+]([O-])C(=S)CBr 202.1; ΔH 463.1 - 487.2 = -24.1 kJ/mol

Cn1cnc(C(N)=O)n1 + chloromethane (CCl) -> CCn1cnc(C(N)=O)n1 + hydrogen chloride (Cl); broken C-H in Cn1cnc(C(N)=O)n1 401.5, C-Cl in chloromethane (CCl) 349.7; formed C-C in CCn1cnc(C(N)=O)n1 361.1, H-Cl in hydrogen chloride (Cl) 431.1; ΔH 751.2 - 792.2 = -41.0 kJ/mol